**Computed electron affinities of radicals (gas phase, 298.15 K, from a machine-learned potential, ±0.5 kcal/mol)**

radical: anion | electron affinity (kcal/mol)
[CH2]C(=O)OCS(N)(=O)=O: [CH2-]C(=O)OCS(N)(=O)=O | 61.4
CC(=O)O[CH]S(N)(=O)=O: CC(=O)O[CH-]S(N)(=O)=O | 49.5
CC(=O)OCS([NH])(=O)=O: CC(=O)OCS([NH-])(=O)=O | 81.9
[O]C(=O)c1cncnc1: O=C([O-])c1cncnc1 | 94.7
[NH]NC1CCC1Cl: [NH-]NC1CCC1Cl | 10.0
N[N]C1CCC1Cl: N[N-]C1CCC1Cl | 11.7
[CH2]C(=O)CC(C)CN: [CH2-]C(=O)CC(C)CN | 47.2
CC(=O)[CH]C(C)CN: CC(=O)[CH-]C(C)CN | 45.7
CC(=O)CC(C)C[NH]: CC(=O)CC(C)C[NH-] | 25.4
[C]#CCC(=O)SC: [C-]#CCC(=O)SC | 75.8
C#C[CH]C(=O)SC: C#C[CH-]C(=O)SC | 52.8
[N-]=[N+]=NCCCCC[O]: [N-]=[N+]=NCCCCC[O-] | 48.2
[O]C(=O)CC1CCC1: O=C([O-])CC1CCC1 | 77.5
O=C(O)[CH]C1CCC1: O=C(O)[CH-]C1CCC1 | 40.4
[C]#CC1CC1S(N)(=O)=O: [C-]#CC1CC1S(N)(=O)=O | 84.4
C#CC1C[C]1S(N)(=O)=O: C#CC1C[C-]1S(N)(=O)=O | 57.7
C#CC1CC1S([NH])(=O)=O: C#CC1CC1S([NH-])(=O)=O | 78.9
[CH2]C(=O)Nc1nncs1: [CH2-]C(=O)Nc1nncs1 | 56.9
CC(=O)[N]c1nncs1: CC(=O)[N-]c1nncs1 | 79.4
[O]C(=O)C=CC1CO1: O=C([O-])C=CC1CO1 | 83.3